Calculated positions (Å) and forces (kcal/mol/Å, ±0.2), a distorted molecule. Atoms in the order of the SMILES, hydrogens last

## OB(O)c1ccc(-c2ccco2)cc1

Energy above the relaxed shape: 166.5 kcal/mol

O1: at (-2.753, -0.618, -3.601); force (91.3, -13.2, 88.4)
B2: at (-1.425, -1.223, -3.014); force (-93.2, -33.1, -236.1)
O3: at (-0.563, -1.991, -3.889); force (-62.5, 1.4, -44.2)
C4: at (-0.709, -0.695, -2.001); force (-0.1, 132.0, 283.9)
C5: at (-1.560, 0.194, -0.929); force (-5.8, -34.3, -86.5)
C6: at (-1.062, 0.681, 0.264); force (117.7, -123.0, -106.2)
C7: at (0.265, 0.236, 0.662); force (-52.8, -32.9, -138.6)
C8: at (0.804, 0.711, 1.819); force (-29.3, 6.7, 2.7)
C9: at (0.449, 1.393, 2.872); force (-265.4, 93.7, -9.9)
C10: at (1.264, 1.502, 3.872); force (178.9, 6.3, 94.0)
C11: at (2.433, 0.825, 3.406); force (-125.1, 13.7, -74.1)
O12: at (1.947, 0.327, 2.035); force (236.5, -54.8, 90.9)
C13: at (1.053, -0.642, -0.292); force (-92.2, 76.6, 80.7)
C14: at (0.514, -1.091, -1.426); force (-137.7, 120.0, 67.0)
H15: at (-3.074, -1.103, -4.315); force (-14.0, -29.8, -38.4)
H16: at (-0.915, -2.075, -4.855); force (19.5, 3.9, 65.9)
H17: at (-2.631, 0.383, -1.323); force (43.3, 0.3, 23.3)
H18: at (-1.563, 1.211, 0.873); force (-85.8, 88.1, 94.8)
H19: at (-0.650, 1.747, 2.934); force (43.5, -4.7, -0.9)
H20: at (1.400, 2.174, 4.803); force (-25.7, -33.2, -39.2)
H21: at (3.314, 0.461, 3.767); force (49.0, -18.7, 10.8)
H22: at (1.944, -0.948, 0.050); force (72.3, -23.4, 21.4)
H23: at (0.928, -1.569, -2.075); force (137.5, -141.4, -149.5)